Distorted molecules: computed positions (Å) and forces (meV/Å, ±9); atoms in the order of the SMILES, hydrogens last

COc1ccc([C@H](Br)Cc2cccs2)cc1

Energy above the relaxed shape: 407 meV

Positions:
C1 0.895 -4.229 -1.093
O2 1.167 -3.503 0.090
C3 1.165 -2.149 -0.006
C4 1.473 -1.459 1.172
C5 1.495 -0.079 1.181
C6 1.209 0.651 0.021
C7 1.143 2.144 0.035
Br8 2.877 2.910 0.571
C9 0.072 2.703 0.974
C10 -1.294 2.251 0.559
C11 -1.969 1.128 0.951
C12 -3.153 1.054 0.276
C13 -3.471 1.978 -0.595
S14 -2.192 3.116 -0.629
C15 0.911 -0.045 -1.141
C16 0.886 -1.441 -1.168
H17 1.638 -4.014 -1.864
H18 -0.101 -4.001 -1.476
H19 0.947 -5.277 -0.821
H20 1.699 -2.030 2.061
H21 1.754 0.443 2.093
H22 0.989 2.521 -0.973
H23 0.272 2.360 1.989
H24 0.137 3.791 0.979
H25 -1.572 0.434 1.677
H26 -3.902 0.156 0.473
H27 -4.339 2.119 -1.216
H28 0.682 0.501 -2.047
H29 0.648 -1.948 -2.090

Forces:
C1 4 25 -35
O2 1 -3 -2
C3 8 -13 35
C4 9 9 -4
C5 -6 1 -7
C6 -9 -36 -18
C7 2 18 21
Br8 -1 3 -6
C9 6 71 -50
C10 419 333 12
C11 1962 849 596
C12 -4266 -5796 1601
C13 56 2350 -1685
S14 367 477 -126
C15 15 -11 22
C16 -19 13 -40
H17 -16 -6 10
H18 7 -4 11
H19 1 -11 10
H20 -3 -3 0
H21 2 -1 1
H22 -4 2 2
H23 2 -11 18
H24 13 -9 4
H25 -173 -49 -70
H26 1613 1931 -418
H27 4 -148 107
H28 -3 8 -5
H29 7 11 18

C=CCN(C(=O)O)c1ccc(C)cc1

Energy above the relaxed shape: 562 meV

Positions:
C1 -0.701 -2.260 -2.488
C2 -0.106 -2.623 -1.353
C3 -0.663 -2.412 -0.046
N4 0.132 -1.560 0.819
C5 1.169 -2.079 1.552
O6 1.371 -3.292 1.613
O7 1.887 -1.146 2.176
C8 0.027 -0.144 0.575
C9 1.066 0.561 -0.116
C10 0.914 1.918 -0.411
C11 -0.170 2.595 0.030
C12 -0.337 4.097 -0.236
C13 -1.183 1.921 0.750
C14 -1.046 0.595 0.996
H15 -1.637 -1.750 -2.466
H16 -0.219 -2.464 -3.483
H17 0.854 -3.163 -1.351
H18 -0.757 -3.338 0.519
H19 -1.649 -1.955 -0.069
H20 2.560 -1.697 2.698
H21 1.889 -0.001 -0.524
H22 1.629 2.391 -0.989
H23 -0.148 4.654 0.662
H24 -1.369 4.345 -0.551
H25 0.313 4.362 -1.028
H26 -2.089 2.453 1.100
H27 -1.821 0.050 1.596

Forces:
C1 1254 -474 -1069
C2 1222 -706 -1528
C3 -1091 -152 2276
N4 655 1514 256
C5 -1119 -1604 -1071
O6 205 1287 270
O7 1709 -1224 1420
C8 2600 656 -941
C9 -1424 -996 107
C10 41 -2057 748
C11 -2462 1798 792
C12 -1188 -1357 90
C13 39 1658 -449
C14 -1917 -2098 1663
H15 -503 267 -101
H16 -675 254 1180
H17 -409 344 -206
H18 -47 -233 -242
H19 -138 -10 -249
H20 -1313 1237 -1019
H21 223 -24 95
H22 1364 899 -950
H23 323 367 312
H24 486 -271 155
H25 734 616 -603
H26 779 -299 -268
H27 653 610 -668

COc1ccc(-c2ccco2)s1

Energy above the relaxed shape: 1048 meV

Positions:
C1 0.779 -4.072 0.814
O2 1.471 -2.887 0.823
C3 0.656 -1.772 0.521
C4 -0.638 -1.828 0.067
C5 -1.033 -0.427 -0.278
C6 -0.032 0.446 -0.108
C7 -0.100 1.875 -0.337
C8 0.745 2.912 -0.157
C9 0.148 4.104 -0.538
C10 -1.068 3.737 -0.892
O11 -1.305 2.435 -0.753
S12 1.316 -0.241 0.518
H13 1.483 -4.910 1.275
H14 -0.147 -4.145 1.471
H15 0.482 -4.356 -0.182
H16 -1.245 -2.683 -0.048
H17 -2.041 -0.118 -0.572
H18 1.810 2.808 0.194
H19 0.573 5.109 -0.521
H20 -1.964 4.304 -1.357

Forces:
C1 -12 -3387 2034
O2 -437 2746 248
C3 -322 -3464 -254
C4 368 3294 -181
C5 -1405 -2670 53
C6 -1568 2121 -649
C7 -1000 582 252
C8 3984 -1510 1176
C9 916 1857 199
C10 -4480 2032 -1940
O11 581 -1617 -131
S12 3371 68 1009
H13 -1232 1826 -1205
H14 994 681 -628
H15 -33 -180 -471
H16 -428 -620 -45
H17 510 -262 -37
H18 -1394 60 -429
H19 -257 -595 -91
H20 1842 -963 1089

O=C(O)CCC[C@H](Br)OC(F)(F)F

Energy above the relaxed shape: 289 meV

Positions:
O1 1.223 2.289 -0.767
C2 1.776 1.537 -1.527
O3 2.273 1.938 -2.712
C4 2.023 0.072 -1.290
C5 1.328 -0.449 -0.044
C6 -0.182 -0.526 -0.224
C7 -0.920 -0.827 1.055
Br8 -0.384 -2.558 1.792
O9 -2.302 -0.849 0.767
C10 -3.114 -0.339 1.715
F11 -2.974 -0.940 2.894
F12 -4.481 -0.502 1.262
F13 -2.885 0.963 1.916
H14 2.096 2.885 -2.777
H15 1.717 -0.474 -2.184
H16 3.104 -0.055 -1.215
H17 1.719 -1.436 0.197
H18 1.563 0.208 0.795
H19 -0.563 0.437 -0.568
H20 -0.448 -1.280 -0.966
H21 -0.697 -0.107 1.838

Forces:
O1 4 -19 -17
C2 -14 17 40
O3 9 -9 -16
C4 -12 5 -26
C5 -9 0 31
C6 -13 0 7
C7 129 -7 98
Br8 -16 8 -7
O9 -764 89 40
C10 -2039 -205 -627
F11 -434 139 -492
F12 3619 432 1187
F13 -461 -465 -188
H14 -4 9 -1
H15 2 -1 9
H16 11 -2 1
H17 -1 0 -5
H18 3 1 -7
H19 -3 18 -12
H20 -5 -13 -10
H21 -3 3 -3